Geometry, computed (gas phase, Å, at the energy minimum):

**O=C(O)c1nc2ccc(-c3ccccc3)cc2[nH]1, C14H10N2O2**

28
O=C(O)c1nc2ccc(-c3ccccc3)cc2[nH]1 C14H10N2O2
C 2.1190 0.8767 0.1166
H -3.4630 -1.7383 -3.1924
H 3.0694 1.3612 -0.0525
H 3.9071 -0.1116 4.1803
C 1.9021 -0.6045 3.2817
C -0.3838 -0.4232 0.5511
C -2.3073 1.4300 -3.4810
N 0.6795 -0.9328 2.7909
C -1.9134 -0.8775 -1.9900
C -1.1356 0.2514 -1.7193
C 0.6159 -0.4106 1.5201
H -1.3411 -0.8938 0.7256
C -2.8761 -0.8533 -2.9916
N 2.6446 0.0849 2.4514
H -0.0126 -1.4553 3.2988
H -3.8241 0.3199 -4.5206
O 1.6308 -1.6352 5.3821
C 2.3331 -1.0041 4.6391
C -0.1161 0.2271 -0.6472
C 1.1310 0.8676 -0.8470
O 3.5642 -0.5970 4.9483
H -1.7452 -1.7866 -1.4283
H -2.4619 2.3340 -4.0529
H 1.3152 1.3448 -1.7993
C -3.0764 0.3009 -3.7408
H -0.7662 2.2944 -2.2683
C 1.8553 0.2260 1.3247
C -1.3444 1.4052 -2.4795

Rotational constants (GHz): 1.605, 0.172, 0.158

**O/N=C(\S)COc1ccccc1, C8H9NO2S**

21
O/N=C(\S)COc1ccccc1 C8H9NO2S
H 2.1033 -1.4592 -1.7010
H 0.2167 0.8600 4.0092
O 1.3742 -0.8395 0.0437
C 0.6504 0.0899 0.7457
S -0.7319 -2.7573 -1.2528
C 1.3024 -0.8030 -1.3659
O -1.6640 -1.2892 -3.3657
H -1.9473 -0.7089 -4.0756
C -0.7124 1.8937 2.3687
H -1.2432 2.5940 2.9966
C 0.1059 0.9187 2.9358
H -1.4756 2.7015 0.5365
H 1.4775 0.2001 -1.7560
C -0.8406 1.9536 0.9897
H -0.2972 1.1098 -0.9048
N -0.5040 -0.6635 -2.8965
H 0.1446 -2.8252 -0.2429
C 0.7850 0.0190 2.1313
C -0.0072 -1.3089 -1.9124
C -0.1657 1.0540 0.1645
H 1.4291 -0.7397 2.5519

Rotational constants (GHz): 1.567, 0.479, 0.436

**ONc1cc(O)c(F)c(S)c1NO, C6H7FN2O3S**

20
ONc1cc(O)c(F)c(S)c1NO C6H7FN2O3S
N 0.8487 1.7837 -1.0884
H 1.5274 3.1503 0.0506
H -2.9322 -2.1056 1.3082
H 0.5515 -2.4122 0.8265
H 2.6335 0.2720 0.0269
H 1.4129 1.4175 -1.8479
C 0.0633 -1.5075 0.5045
O -2.0104 -2.3720 1.2460
H -3.1973 2.0512 -0.3035
O 1.8566 2.2753 -0.1668
C -1.2311 0.8654 -0.2775
N 2.1649 -0.5515 -0.3337
S -1.9892 2.3663 -0.7823
C 0.7815 -0.4694 -0.0692
H 3.1266 -2.1679 -0.4127
C -1.3071 -1.3598 0.6827
F -3.2691 -0.0980 0.4972
C 0.1406 0.7104 -0.4701
C -1.9315 -0.1857 0.2931
O 2.7603 -1.6623 0.3164

Rotational constants (GHz): 0.823, 0.651, 0.373